Bonds broken and formed (calculated, isolated molecules, 298.15 K, bond dissociation enthalpies in kJ/mol, ±2 kJ/mol)

C=CCOC=CCN + hydrogen sulfide, S → C=CS + COC=CCN: ΔH 20 kJ/mol
  broken: C-C in C=CCOC=CCN 412, S-H in hydrogen sulfide, S 380
  formed: C-S in C=CS 361, C-H in COC=CCN 411

NNc1sc(F)nc1F + hydrogen chloride, Cl → Fc1nc(F)c(Cl)s1 + hydrazine, NN: ΔH 40 kJ/mol
  broken: C-N in NNc1sc(F)nc1F 363, Cl-H in hydrogen chloride, Cl 431
  formed: C-Cl in Fc1nc(F)c(Cl)s1 410, N-H in hydrazine, NN 344